Bond dissociation enthalpies, calculated (isolated molecules, 298.15 K, some bonds left out, from a machine-learned potential, ±0.02 eV)

O=[N+]([O-])COCC1CC1:

| bond | radicals formed | bond dissociation enthalpy (eV) |
| --- | --- | --- |
| C-N | O=[N+][O-] + [CH2]OCC1CC1 | 2.559 |
| C-O | [O]C[N+](=O)[O-] + [CH2]C1CC1 | 3.697 |
| C-O | [CH2][N+](=O)[O-] + [O]CC1CC1 | 3.751 |
| C-H | O=[N+]([O-])[CH]OCC1CC1 + [H] | 4.015 |
| C-H | O=[N+]([O-])CO[CH]C1CC1 + [H] | 4.143 |
| C-C | [CH2]OC[N+](=O)[O-] + [CH]1CC1 | 4.280 |
| C-H | O=[N+]([O-])COC[C]1CC1 + [H] | 4.663 |
| C-H | O=[N+]([O-])COCC1[CH]C1 + [H] | 4.740 |

CC(=O)OCNC(=O)C[N+](=O)[O-]:

| bond | radicals formed | bond dissociation enthalpy (eV) |
| --- | --- | --- |
| C-N | [CH2]C(=O)NCOC(C)=O + O=[N+][O-] | 2.332 |
| C-O | CC([O])=O + [CH2]NC(=O)C[N+](=O)[O-] | 3.687 |
| C-C | CC(=O)OCN[C]=O + [CH2][N+](=O)[O-] | 3.687 |
| C-C | [CH3] + O=[C]OCNC(=O)C[N+](=O)[O-] | 4.159 |
| C-H | CC(=O)OCNC(=O)[CH][N+](=O)[O-] + [H] | 4.172 |
| C-H | [CH2]C(=O)OCNC(=O)C[N+](=O)[O-] + [H] | 4.274 |
| C-H | CC(=O)O[CH]NC(=O)C[N+](=O)[O-] + [H] | 4.276 |
| C-O | C[C]=O + [O]CNC(=O)C[N+](=O)[O-] | 4.355 |
| C-N | CC(=O)OC[NH] + O=[C]C[N+](=O)[O-] | 4.378 |
| C-N | [CH2]OC(C)=O + [NH]C(=O)C[N+](=O)[O-] | 4.387 |
| N-H | CC(=O)OC[N]C(=O)C[N+](=O)[O-] + [H] | 4.893 |

CN(C)CC(=O)OCCO:

| bond | radicals formed | bond dissociation enthalpy (eV) |
| --- | --- | --- |
| C-N | C[N]C + [CH2]C(=O)OCCO | 3.199 |
| C-H | CN(C)[CH]C(=O)OCCO + [H] | 3.448 |
| C-N | [CH3] + C[N]CC(=O)OCCO | 3.474 |
| C-C | [CH2]N(C)C + O=[C]OCCO | 3.616 |
| C-C | [CH2]OC(=O)CN(C)C + [CH2]O | 3.762 |
| C-H | CN(C)CC(=O)OC[CH]O + [H] | 3.935 |
| C-H | [CH2]N(C)CC(=O)OCCO + [H] | 4.022 |
| C-O | [CH2]COC(=O)CN(C)C + [OH] | 4.127 |
| C-O | CN(C)C[C]=O + [O]CCO | 4.215 |
| C-H | CN(C)CC(=O)O[CH]CO + [H] | 4.307 |
| O-H | CN(C)CC(=O)OCC[O] + [H] | 4.617 |

C=CCSCOC:

| bond | radicals formed | bond dissociation enthalpy (eV) |
| --- | --- | --- |
| C-S | [CH2]C=C + COC[S] | 2.644 |
| C-S | C=CC[S] + [CH2]OC | 3.185 |
| C-O | [CH2]SCC=C + C[O] | 3.474 |
| C-O | C=CCSC[O] + [CH3] | 3.603 |
| C-H | C=C[CH]SCOC + [H] | 3.625 |
| C-H | C=CCS[CH]OC + [H] | 4.071 |
| C-C | [CH]=C + [CH2]SCOC | 4.125 |
| C-H | [CH2]OCSCC=C + [H] | 4.212 |
| C-H | C=[C]CSCOC + [H] | 4.738 |
| C-H | [CH]=CCSCOC + [H] | 4.846 |

C=CC=C(C=O)c1ccc(C(F)(F)F)cc1:

| bond | radicals formed | bond dissociation enthalpy (eV) |
| --- | --- | --- |
| C-C | C=CC=[C]c1ccc(C(F)(F)F)cc1 + [CH]=O | 3.899 |
| C-H | C=CC=C([C]=O)c1ccc(C(F)(F)F)cc1 + [H] | 3.928 |
| C-H | C=[C]C=C(C=O)c1ccc(C(F)(F)F)cc1 + [H] | 4.168 |
| C-H | C=C[C]=C(C=O)c1ccc(C(F)(F)F)cc1 + [H] | 4.459 |
| C-C | C=CC=C(C=O)c1cc[c]cc1 + F[C](F)F | 4.795 |
| C-H | [CH]=CC=C(C=O)c1ccc(C(F)(F)F)cc1 + [H] | 4.891 |
| C-H | C=CC=C(C=O)c1[c]cc(C(F)(F)F)cc1 + [H] | 4.940 |
| C-H | C=CC=C(C=O)c1c[c]c(C(F)(F)F)cc1 + [H] | 4.951 |
| C-C | C=CC=[C]C=O + FC(F)(F)c1cc[c]cc1 | 5.105 |
| C-F | C=CC=C(C=O)c1ccc([C](F)F)cc1 + [F] | 5.130 |
| C-C | [CH]=C + [CH]=C(C=O)c1ccc(C(F)(F)F)cc1 | 5.138 |

COC(=O)Cc1cccc(C=[N+]=[N-])c1:

| bond | radicals formed | bond dissociation enthalpy (eV) |
| --- | --- | --- |
| C-C | CO[C]=O + [CH2]c1cccc(C=[N+]=[N-])c1 | 3.506 |
| C-H | COC(=O)[CH]c1cccc(C=[N+]=[N-])c1 + [H] | 3.648 |
| C-O | [CH3] + [N-]=[N+]=Cc1cccc(CC([O])=O)c1 | 3.793 |
| C-H | COC(=O)Cc1cccc([C]=[N+]=[N-])c1 + [H] | 4.084 |
| C-C | [CH2]C(=O)OC + [N-]=[N+]=Cc1c[c]ccc1 | 4.267 |
| C-H | [CH2]OC(=O)Cc1cccc(C=[N+]=[N-])c1 + [H] | 4.320 |
| C-O | C[O] + [N-]=[N+]=Cc1cccc(C[C]=O)c1 | 4.342 |
| C-C | COC(=O)Cc1c[c]ccc1 + [CH]=[N+]=[N-] | 4.521 |
| C-H | COC(=O)Cc1c[c]cc(C=[N+]=[N-])c1 + [H] | 4.885 |
| C-H | COC(=O)Cc1cc[c]c(C=[N+]=[N-])c1 + [H] | 4.915 |
| C-H | COC(=O)Cc1[c]c(C=[N+]=[N-])ccc1 + [H] | 4.922 |
| C-H | COC(=O)Cc1[c]ccc(C=[N+]=[N-])c1 + [H] | 4.927 |